**Conformers, computed (gas phase, atoms numbered as in the SMILES, hydrogens last, machine-learned potential, ±0.4 kJ/mol)**

COC(=O)CSCN(C)C:

{"conformer": "1", "shape": "C1-O2-C3-O4 -2°; O2-C3-C5-S6 -95°; C3-C5-S6-C7 -74°; C5-S6-C7-N8 -63°; S6-C7-N8-C9 -75°", "delta_e_kj_per_mol": 0.0}
{"conformer": "2", "shape": "C1-O2-C3-O4 3°; O2-C3-C5-S6 84°; C3-C5-S6-C7 68°; C5-S6-C7-N8 -122°; S6-C7-N8-C9 -62°", "delta_e_kj_per_mol": 3.2}
{"conformer": "3", "shape": "C1-O2-C3-O4 7°; O2-C3-C5-S6 58°; C3-C5-S6-C7 58°; C5-S6-C7-N8 -69°; S6-C7-N8-C9 -72°", "delta_e_kj_per_mol": 3.4}
{"conformer": "4", "shape": "C1-O2-C3-O4 -4°; O2-C3-C5-S6 -136°; C3-C5-S6-C7 71°; C5-S6-C7-N8 -60°; S6-C7-N8-C9 -70°", "delta_e_kj_per_mol": 3.4}

COC(=O)CSCOC(C)=O:

{"conformer": "1", "shape": "C1-O2-C3-O4 2°; O2-C3-C5-S6 -179°; C3-C5-S6-C7 -58°; C5-S6-C7-O8 -88°; S6-C7-O8-C9 88°", "delta_e_kj_per_mol": 0.0}
{"conformer": "2", "shape": "C1-O2-C3-O4 4°; O2-C3-C5-S6 74°; C3-C5-S6-C7 66°; C5-S6-C7-O8 -75°; S6-C7-O8-C9 153°", "delta_e_kj_per_mol": 3.6}
{"conformer": "3", "shape": "C1-O2-C3-O4 4°; O2-C3-C5-S6 71°; C3-C5-S6-C7 65°; C5-S6-C7-O8 -73°; S6-C7-O8-C9 157°", "delta_e_kj_per_mol": 3.7}
{"conformer": "4", "shape": "C1-O2-C3-O4 3°; O2-C3-C5-S6 94°; C3-C5-S6-C7 70°; C5-S6-C7-O8 67°; S6-C7-O8-C9 175°", "delta_e_kj_per_mol": 3.7}
{"conformer": "5", "shape": "C1-O2-C3-O4 1°; O2-C3-C5-S6 -161°; C3-C5-S6-C7 -70°; C5-S6-C7-O8 -65°; S6-C7-O8-C9 -172°", "delta_e_kj_per_mol": 7.9}

COC(=O)CSCOc1ccccc1:

{"conformer": "1", "shape": "C1-O2-C3-O4 2°; O2-C3-C5-S6 97°; C3-C5-S6-C7 77°; C5-S6-C7-O8 67°; S6-C7-O8-C9 74°", "delta_e_kj_per_mol": 0.0}
{"conformer": "2", "shape": "C1-O2-C3-O4 -1°; O2-C3-C5-S6 -47°; C3-C5-S6-C7 -74°; C5-S6-C7-O8 55°; S6-C7-O8-C9 75°", "delta_e_kj_per_mol": 2.2}
{"conformer": "3", "shape": "C1-O2-C3-O4 1°; O2-C3-C5-S6 -156°; C3-C5-S6-C7 -73°; C5-S6-C7-O8 -62°; S6-C7-O8-C9 -75°", "delta_e_kj_per_mol": 2.4}
{"conformer": "4", "shape": "C1-O2-C3-O4 -2°; O2-C3-C5-S6 -77°; C3-C5-S6-C7 86°; C5-S6-C7-O8 63°; S6-C7-O8-C9 74°", "delta_e_kj_per_mol": 2.7}
{"conformer": "5", "shape": "C1-O2-C3-O4 -2°; O2-C3-C5-S6 -137°; C3-C5-S6-C7 75°; C5-S6-C7-O8 -56°; S6-C7-O8-C9 -77°", "delta_e_kj_per_mol": 6.4}